## Calculated geometry (gas phase, Å, at the energy minimum)

### C=C(COC)CO/C=C/C#N, C8H11NO2

22
C8H11NO2
C -0.07 -0.73 1.34
H -0.42 -1.67 3.19
C 0.27 -1.48 2.38
H 0.55 -0.99 -2.97
C 2.84 0.19 -3.44
O -1.32 1.24 0.98
H -1.95 -0.60 0.33
H -3.26 1.71 1.54
N 3.35 0.34 -4.47
C 2.23 0.01 -2.16
C 1.05 -0.62 -2.09
O 0.34 -0.87 -0.98
H 1.86 -0.90 0.43
H 2.76 0.40 -1.30
C 0.90 -0.41 0.25
H -3.01 1.41 -0.20
C -1.44 -0.15 1.19
H 1.26 -1.93 2.45
H -2.04 -0.35 2.08
C -2.56 1.84 0.70
H 1.04 0.67 0.18
H -2.39 2.90 0.55

Rotational constants (GHz): 1.930, 0.468, 0.400

### C=C(COC)CO/C=C\C#N, C8H11NO2

22
C8H11NO2
H -2.33 -0.17 -0.47
O 1.75 1.33 0.99
H -1.48 0.27 -3.95
H 2.79 1.04 2.66
H -2.76 -0.33 -2.87
C 1.31 -1.75 1.31
H -1.27 -1.27 -3.09
H -2.05 0.80 1.67
H 1.40 -0.09 -0.48
C -1.01 0.98 1.45
H -0.42 1.48 2.21
N 0.73 -2.54 0.70
C -1.68 -0.26 -3.02
H 2.54 -1.25 2.97
C 0.95 0.82 -0.08
H 1.01 1.58 -0.85
C 2.04 -0.83 2.11
C -0.48 0.58 0.30
H -0.91 -1.20 -0.78
C 2.20 0.50 1.93
O -1.06 0.47 -1.99
C -1.26 -0.16 -0.73

Rotational constants (GHz): 1.737, 0.710, 0.609

### C=C[C@@H](S/C=C\c1ccc(C#N)cc1)S(C)(=O)=O, C13H13NO2S2

31
C13H13NO2S2
C -0.42 3.48 -0.59
C -0.35 -2.54 0.61
S -0.14 -0.75 0.45
C 0.69 -2.51 3.24
H -2.63 -1.01 1.20
N -1.55 6.44 -2.08
C -2.72 -2.08 1.34
H -3.67 -2.46 1.68
H 1.79 -1.60 -0.72
H 0.19 1.77 0.51
H -0.32 -2.68 3.58
H -0.93 3.93 0.24
S 0.90 -3.30 1.67
H -1.85 -3.99 1.23
C 0.93 2.36 -2.74
H 2.36 0.20 -2.12
H 1.47 1.93 -3.58
O 2.19 -2.96 1.15
H 1.41 -3.00 3.90
H 0.92 -1.46 3.14
C -1.03 5.42 -1.96
C 1.53 0.35 -1.45
C -1.72 -2.92 1.09
C 0.31 3.59 -2.89
C 0.20 2.25 -0.45
C 1.20 -0.70 -0.68
O 0.53 -4.68 1.80
H 0.35 4.11 -3.84
H -0.14 -3.01 -0.36
C -0.38 4.15 -1.82
C 0.87 1.66 -1.53

Rotational constants (GHz): 0.911, 0.138, 0.129

### c1nsc2c1[C@@H]1CCN[C@@H]1C2, C8H10N2S

21
C8H10N2S
H 0.83 1.06 -2.48
C 1.10 -0.07 -0.82
C 0.90 -1.58 -0.48
H 1.86 -2.11 -0.42
H -0.23 2.58 -0.56
C -0.62 1.60 -0.28
H -1.45 1.37 -2.31
C -0.70 -0.33 2.55
H 1.24 1.40 0.85
N -0.99 -1.54 3.01
C 0.49 0.76 0.38
H -0.99 0.52 3.15
C -0.94 0.80 -1.54
N 0.35 0.30 -2.02
H -1.57 -0.06 -1.29
C 0.19 -1.55 0.84
H -1.47 1.74 0.38
C -0.02 -0.29 1.31
H 0.32 -2.06 -1.26
S -0.45 -2.68 1.93
H 2.15 0.14 -0.97

Rotational constants (GHz): 2.183, 0.763, 0.644

### c1nsc2c1[C@@H]1CCN[C@H]1C2, C8H10N2S

21
C8H10N2S
H 2.09 -0.85 -1.73
S 3.43 0.24 1.07
H -2.35 0.64 1.11
H -1.13 -1.13 -2.42
C -1.72 -0.06 0.56
N -1.05 -0.35 -1.79
C -0.33 0.45 0.26
C 1.42 0.67 2.37
C 1.51 -0.09 -1.21
H -0.43 1.45 -0.18
H -2.88 0.55 -1.20
H 1.53 0.83 -1.80
C 1.98 0.17 0.20
H 0.13 -1.49 -0.44
C -2.25 -0.28 -0.89
H -2.85 -1.20 -0.95
C 0.94 0.43 1.07
C 0.07 -0.48 -0.88
N 2.73 0.60 2.52
H -1.68 -1.00 1.11
H 0.82 0.91 3.24

Rotational constants (GHz): 2.618, 0.664, 0.545

### CC(C)(C)CC(=N)OCCC(=O)O, C9H17NO3

30
C9H17NO3
H -1.55 -1.05 -3.64
C -0.58 -0.87 -3.16
O 2.68 2.47 2.16
H 0.13 -1.60 -3.56
H -2.21 -2.56 -1.76
N 0.89 -1.80 1.24
H -0.53 2.37 2.24
H 1.09 0.16 -1.39
O 0.57 0.43 0.96
H 1.35 -1.59 -1.41
C 0.69 -0.80 -1.04
H 1.98 4.60 1.83
H -1.33 -2.54 -0.23
C -1.69 0.04 -1.12
C -1.23 -2.40 -1.30
C 0.38 2.00 2.70
H 0.27 2.12 3.78
C -0.71 -1.01 -1.64
H -1.85 -0.07 -0.05
H 1.55 0.18 2.75
H -2.65 -0.07 -1.62
H -0.56 -3.17 -1.69
H -1.32 1.05 -1.31
C 1.55 2.85 2.27
O 1.17 4.13 2.06
H -0.19 -0.08 2.81
H -0.24 0.12 -3.43
H 1.01 -2.65 0.69
C 0.59 0.54 2.38
C 0.74 -0.81 0.46

Rotational constants (GHz): 1.455, 0.364, 0.334